Computed conformers (gas phase, atoms numbered as in the SMILES, hydrogens last, machine-learned potential, ±0.1 kcal/mol):

CC(C)(CS(=O)(=O)[C@H](OC(F)(F)F)B(O)O)[C@H]1[C@@H](O)C[C@H]1NO

conformer: shape, relative energy (kcal/mol)
1: C1-C2-C4-S5 160°; C2-C4-S5-O6 -54°; C4-S5-C8-O9 43°; S5-C8-O9-C10 118°; C8-O9-C10-F11 -62°; hydrogen bond O16-H···O6 1.94 Å; hydrogen bond O19-H···O6 2.29 Å, 0.00
2: C1-C2-C4-S5 -57°; C2-C4-S5-O6 -166°; C4-S5-C8-O9 41°; S5-C8-O9-C10 118°; C8-O9-C10-F11 59°; hydrogen bond O15-H···O7 1.92 Å, 0.08
3: C1-C2-C4-S5 164°; C2-C4-S5-O6 51°; C4-S5-C8-O9 -58°; S5-C8-O9-C10 129°; C8-O9-C10-F11 -179°; hydrogen bond O16-H···O6 2.02 Å; hydrogen bond N22-H···O6 2.21 Å, 1.26

CC(C)(CS(=O)(=O)[C@H](OC(F)(F)F)B(O)O)[C@H]1[C@@H](O)C[C@@H]1NO

1: C1-C2-C4-S5 165°; C2-C4-S5-O6 -76°; C4-S5-C8-O9 -65°; S5-C8-O9-C10 127°; C8-O9-C10-F11 60°; hydrogen bond O16-H···O7 2.09 Å; hydrogen bond O23-H···O7 2.10 Å, 0.00
2: C1-C2-C4-S5 -171°; C2-C4-S5-O6 -56°; C4-S5-C8-O9 -60°; S5-C8-O9-C10 129°; C8-O9-C10-F11 177°; hydrogen bond O15-H···O6 1.99 Å; hydrogen bond N22-H···O7 2.14 Å, 1.47
3: C1-C2-C4-S5 48°; C2-C4-S5-O6 -75°; C4-S5-C8-O9 62°; S5-C8-O9-C10 112°; C8-O9-C10-F11 -177°; hydrogen bond O15-H···O9 2.30 Å; hydrogen bond O16-H···O7 1.99 Å, 2.30
4: C1-C2-C4-S5 51°; C2-C4-S5-O6 24°; C4-S5-C8-O9 -58°; S5-C8-O9-C10 136°; C8-O9-C10-F11 53°; hydrogen bond O16-H···O7 2.02 Å, 6.38
5: C1-C2-C4-S5 80°; C2-C4-S5-O6 -48°; C4-S5-C8-O9 -51°; S5-C8-O9-C10 130°; C8-O9-C10-F11 57°; hydrogen bond O15-H···O7 1.98 Å; hydrogen bond O19-H···O6 2.05 Å, 7.47

CC(C)(CS(=O)(=O)C1CCCCC1)C1CCC1

1: C1-C2-C4-S5 62°; C2-C4-S5-O6 -64°; C4-S5-C8-C9 171°; C1-C2-C14-C15 69°; S5 on C8 equatorial, 0.00
2: C1-C2-C4-S5 -78°; C2-C4-S5-O6 50°; C4-S5-C8-C9 60°; C1-C2-C14-C15 179°; S5 on C8 equatorial, 0.35
3: C1-C2-C4-S5 -50°; C2-C4-S5-O6 -35°; C4-S5-C8-C9 178°; C1-C2-C14-C15 -52°; S5 on C8 equatorial, 0.37
4: C1-C2-C4-S5 -60°; C2-C4-S5-O6 -65°; C4-S5-C8-C9 -65°; C1-C2-C14-C15 -53°; S5 on C8 equatorial, 0.51
5: C1-C2-C4-S5 -68°; C2-C4-S5-O6 32°; C4-S5-C8-C9 175°; C1-C2-C14-C15 -172°; S5 on C8 equatorial, 0.94

CC(C)(CS(=O)(=O)[C@H]1CCc2cncnc2C1)c1nnno1

1: C1-C2-C4-S5 -63°; C2-C4-S5-O6 -9°; C4-S5-C8-C9 173°; C1-C2-C18-N19 158°, 0.00
2: C1-C2-C4-S5 -175°; C2-C4-S5-O6 95°; C4-S5-C8-C9 177°; C1-C2-C18-N19 -75°, 0.14
3: C1-C2-C4-S5 54°; C2-C4-S5-O6 -98°; C4-S5-C8-C9 -65°; C1-C2-C18-N19 -165°, 0.43
4: C1-C2-C4-S5 -176°; C2-C4-S5-O6 -42°; C4-S5-C8-C9 178°; C1-C2-C18-N19 99°, 0.84
5: C1-C2-C4-S5 41°; C2-C4-S5-O6 -60°; C4-S5-C8-C9 64°; C1-C2-C18-N19 -8°, 1.46

CC(C)(CS(=O)(=O)NC1CCCCC1)[C@]1(F)Cc2ocnc21

1: C1-C2-C4-S5 -75°; C2-C4-S5-O6 34°; C4-S5-N8-C9 -87°; S5-N8-C9-C10 -87°; C1-C2-C15-F16 179°; N8 on C9 equatorial, 0.00
2: C1-C2-C4-S5 -173°; C2-C4-S5-O6 -177°; C4-S5-N8-C9 -123°; S5-N8-C9-C10 -76°; C1-C2-C15-F16 -69°; N8 on C9 equatorial, 1.29
3: C1-C2-C4-S5 75°; C2-C4-S5-O6 -60°; C4-S5-N8-C9 -104°; S5-N8-C9-C10 -81°; C1-C2-C15-F16 -49°; N8 on C9 equatorial, 2.48
4: C1-C2-C4-S5 64°; C2-C4-S5-O6 -66°; C4-S5-N8-C9 -97°; S5-N8-C9-C10 -82°; C1-C2-C15-F16 -171°; N8 on C9 equatorial, 3.72
5: C1-C2-C4-S5 178°; C2-C4-S5-O6 -82°; C4-S5-N8-C9 -94°; S5-N8-C9-C10 -84°; C1-C2-C15-F16 174°; N8 on C9 equatorial, 3.91

CC(C)(CS(=O)(=O)Nc1nnccc1CCO)[C@H]1CCC[C@H]1F

1: C1-C2-C4-S5 -67°; C2-C4-S5-O6 163°; C4-S5-N8-C9 -64°; S5-N8-C9-N10 14°; C13-C14-C15-C16 105°; hydrogen bond N8-H···O17 1.89 Å, 0.00
2: C1-C2-C4-S5 -47°; C2-C4-S5-O6 -41°; C4-S5-N8-C9 63°; S5-N8-C9-N10 -21°; C13-C14-C15-C16 -106°; hydrogen bond N8-H···O17 1.87 Å, 0.18
3: C1-C2-C4-S5 76°; C2-C4-S5-O6 80°; C4-S5-N8-C9 94°; S5-N8-C9-N10 -62°; C13-C14-C15-C16 133°; hydrogen bond N8-H···O17 1.87 Å, 0.80
4: C1-C2-C4-S5 177°; C2-C4-S5-O6 73°; C4-S5-N8-C9 88°; S5-N8-C9-N10 -55°; C13-C14-C15-C16 97°, 0.81
5: C1-C2-C4-S5 76°; C2-C4-S5-O6 81°; C4-S5-N8-C9 87°; S5-N8-C9-N10 -50°; C13-C14-C15-C16 101°, 1.66